# Computed conformers (gas phase, atoms numbered as in the SMILES, hydrogens last, ±0.4 kJ/mol)

## CC(=O)NNC(=O)Nc1ccc(C)cc1

conformer,shape,relative energy (kJ/mol)
1,C1-C2-N4-N5 -168°; C2-N4-N5-C6 -90°; N4-N5-C6-O7 162°; N5-C6-N8-C9 -177°; C6-N8-C9-C10 2°,0.00
2,C1-C2-N4-N5 -14°; C2-N4-N5-C6 119°; N4-N5-C6-O7 165°; N5-C6-N8-C9 -176°; C6-N8-C9-C10 2°,0.52
3,C1-C2-N4-N5 -171°; C2-N4-N5-C6 119°; N4-N5-C6-O7 15°; N5-C6-N8-C9 -176°; C6-N8-C9-C10 173°; hydrogen bond N5-H···O3 2.09 Å,3.72
4,C1-C2-N4-N5 -174°; C2-N4-N5-C6 137°; N4-N5-C6-O7 14°; N5-C6-N8-C9 11°; C6-N8-C9-C10 -54°,4.78
5,C1-C2-N4-N5 -179°; C2-N4-N5-C6 84°; N4-N5-C6-O7 137°; N5-C6-N8-C9 179°; C6-N8-C9-C10 -13°; hydrogen bond N8-H···O3 1.99 Å,7.11

## C[C@@H](Cl)CBr

conformer,shape,relative energy (kJ/mol)
1,C1-C2-C4-Br5 67°,0.00
2,C1-C2-C4-Br5 172°,6.51
3,C1-C2-C4-Br5 -57°,6.51

## CSCC(=O)C(=O)O

conformer,shape,relative energy (kJ/mol)
1,C1-S2-C3-C4 74°; S2-C3-C4-O5 -94°; C3-C4-C6-O7 10°; C4-C6-O8-H14 -1°; hydrogen bond O8-H···O5 2.03 Å,0.00
2,C1-S2-C3-C4 106°; S2-C3-C4-O5 100°; C3-C4-C6-O7 -11°; C4-C6-O8-H14 1°; hydrogen bond O8-H···O5 2.02 Å,2.72
3,C1-S2-C3-C4 69°; S2-C3-C4-O5 -5°; C3-C4-C6-O7 0°; C4-C6-O8-H14 0°; hydrogen bond O8-H···O5 2.03 Å,9.39
4,C1-S2-C3-C4 180°; S2-C3-C4-O5 1°; C3-C4-C6-O7 0°; C4-C6-O8-H14 0°; hydrogen bond O8-H···O5 2.03 Å,12.31

## NCc1cccc(/C=C\CS)c1

conformer,shape,relative energy (kJ/mol)
1,H13-N1-C2-C3 -63°; N1-C2-C3-C4 -114°; C6-C7-C8-C9 140°; C8-C9-C10-S11 104°; C9-C10-S11-H24 166°,0.00
2,H13-N1-C2-C3 -58°; N1-C2-C3-C4 84°; C6-C7-C8-C9 143°; C8-C9-C10-S11 103°; C9-C10-S11-H24 170°,0.59
3,H13-N1-C2-C3 65°; N1-C2-C3-C4 45°; C6-C7-C8-C9 142°; C8-C9-C10-S11 102°; C9-C10-S11-H24 52°,1.00
4,H13-N1-C2-C3 -57°; N1-C2-C3-C4 87°; C6-C7-C8-C9 140°; C8-C9-C10-S11 103°; C9-C10-S11-H24 51°,1.08
5,H13-N1-C2-C3 -56°; N1-C2-C3-C4 96°; C6-C7-C8-C9 -137°; C8-C9-C10-S11 126°; C9-C10-S11-H24 -60°,1.59

## CN(C)C/N=C/CS(C)(=O)=O

conformer,shape,relative energy (kJ/mol)
1,C1-N2-C4-N5 62°; N2-C4-N5-C6 116°; N5-C6-C7-S8 91°; C6-C7-S8-C9 -74°,0.00
2,C1-N2-C4-N5 62°; N2-C4-N5-C6 -134°; N5-C6-C7-S8 -114°; C6-C7-S8-C9 67°,0.15
3,C1-N2-C4-N5 65°; N2-C4-N5-C6 132°; N5-C6-C7-S8 -99°; C6-C7-S8-C9 71°,0.76
4,C1-N2-C4-N5 -161°; N2-C4-N5-C6 -110°; N5-C6-C7-S8 -89°; C6-C7-S8-C9 72°,3.66
5,C1-N2-C4-N5 64°; N2-C4-N5-C6 118°; N5-C6-C7-S8 116°; C6-C7-S8-C9 -180°,7.03

## CS(=O)(=O)N(C(=O)O)C(=O)O

conformer,shape,relative energy (kJ/mol)
1,C1-S2-N5-C6 121°; S2-N5-C6-O7 174°; N5-C6-O8-H15 2°; S2-N5-C9-O10 11°; N5-C9-O11-H16 -3°; hydrogen bond O8-H···O3 1.60 Å; hydrogen bond O11-H···O7 1.57 Å,0.00
2,C1-S2-N5-C6 -101°; S2-N5-C6-O7 -151°; N5-C6-O8-H15 -176°; S2-N5-C9-O10 -29°; N5-C9-O11-H16 4°; hydrogen bond O11-H···O7 1.71 Å,19.58
3,C1-S2-N5-C6 -144°; S2-N5-C6-O7 167°; N5-C6-O8-H15 178°; S2-N5-C9-O10 6°; N5-C9-O11-H16 -1°; hydrogen bond O11-H···O7 1.64 Å,23.73
4,C1-S2-N5-C6 -89°; S2-N5-C6-O7 -127°; N5-C6-O8-H15 -175°; S2-N5-C9-O10 -160°; N5-C9-O11-H16 5°; hydrogen bond O11-H···O4 1.73 Å,27.80